## Conformers, computed (gas phase, atoms numbered as in the SMILES, hydrogens last, ±0.4 kJ/mol)

### C[C@H](C1CCCCCC1)[C@@H](N)c1cccnc1

| conformer | shape | relative energy (kJ/mol) |
| --- | --- | --- |
| 1 | C1-C2-C3-C4 63°; C1-C2-C10-N11 180°; C2-C10-N11-H36 175°; C2-C10-C12-C13 -69° | 0.0 |
| 2 | C1-C2-C3-C4 63°; C1-C2-C10-N11 179°; C2-C10-N11-H36 174°; C2-C10-C12-C13 111° | 2.9 |
| 3 | C1-C2-C3-C4 172°; C1-C2-C10-N11 -62°; C2-C10-N11-H36 -57°; C2-C10-C12-C13 -88° | 4.4 |
| 4 | C1-C2-C3-C4 85°; C1-C2-C10-N11 -61°; C2-C10-N11-H36 67°; C2-C10-C12-C13 -81° | 6.6 |
| 5 | C1-C2-C3-C4 60°; C1-C2-C10-N11 179°; C2-C10-N11-H36 -56°; C2-C10-C12-C13 -62° | 7.9 |

### COC(=O)[C@H](c1ccccc1)[S@](C)=O

| conformer | shape | relative energy (kJ/mol) |
| --- | --- | --- |
| 1 | C1-O2-C3-O4 4°; O2-C3-C5-C6 -131°; C3-C5-C6-C7 -24°; C3-C5-S12-C13 70° | 0.0 |
| 2 | C1-O2-C3-O4 -2°; O2-C3-C5-C6 -109°; C3-C5-C6-C7 -44°; C3-C5-S12-C13 -56° | 4.5 |
| 3 | C1-O2-C3-O4 3°; O2-C3-C5-C6 -174°; C3-C5-C6-C7 128°; C3-C5-S12-C13 173° | 5.3 |
| 4 | C1-O2-C3-O4 2°; O2-C3-C5-C6 73°; C3-C5-C6-C7 127°; C3-C5-S12-C13 -53° | 8.1 |
| 5 | C1-O2-C3-O4 -1°; O2-C3-C5-C6 17°; C3-C5-C6-C7 121°; C3-C5-S12-C13 -180° | 8.1 |

### N#CC[C@H](C=O)/C=C/CF

| conformer | shape | relative energy (kJ/mol) |
| --- | --- | --- |
| 1 | C2-C3-C4-C5 -172°; C3-C4-C5-O6 -3°; C3-C4-C7-C8 -115°; C7-C8-C9-F10 3° | 0.0 |
| 2 | C2-C3-C4-C5 -174°; C3-C4-C5-O6 -5°; C3-C4-C7-C8 -130°; C7-C8-C9-F10 -126° | 4.3 |
| 3 | C2-C3-C4-C5 -68°; C3-C4-C5-O6 -14°; C3-C4-C7-C8 -127°; C7-C8-C9-F10 2° | 4.6 |
| 4 | C2-C3-C4-C5 72°; C3-C4-C5-O6 6°; C3-C4-C7-C8 -130°; C7-C8-C9-F10 -124° | 4.6 |
| 5 | C2-C3-C4-C5 -170°; C3-C4-C5-O6 3°; C3-C4-C7-C8 4°; C7-C8-C9-F10 -122° | 5.1 |

### N#CC[C@H](C=O)/C=C\CF

| conformer | shape | relative energy (kJ/mol) |
| --- | --- | --- |
| 1 | C2-C3-C4-C5 -177°; C3-C4-C5-O6 -5°; C3-C4-C7-C8 -140°; C7-C8-C9-F10 -54° | 0.0 |
| 2 | C2-C3-C4-C5 70°; C3-C4-C5-O6 8°; C3-C4-C7-C8 -150°; C7-C8-C9-F10 -16° | 4.4 |
| 3 | C2-C3-C4-C5 -175°; C3-C4-C5-O6 -4°; C3-C4-C7-C8 -141°; C7-C8-C9-F10 139° | 6.0 |
| 4 | C2-C3-C4-C5 -70°; C3-C4-C5-O6 -13°; C3-C4-C7-C8 -148°; C7-C8-C9-F10 -22° | 6.5 |
| 5 | C2-C3-C4-C5 73°; C3-C4-C5-O6 11°; C3-C4-C7-C8 -97°; C7-C8-C9-F10 14° | 7.3 |

### CC(C)[C@H]1CC[C@@H]1C(=O)[C@]1(N(C)C)CCC[C@H]1Cl

| conformer | shape | relative energy (kJ/mol) |
| --- | --- | --- |
| 1 | C1-C2-C4-C5 -62°; C6-C7-C8-O9 -49°; C7-C8-C10-N11 58°; C8-C10-N11-C12 -147° | 0.0 |
| 2 | C1-C2-C4-C5 65°; C6-C7-C8-O9 -77°; C7-C8-C10-N11 -43°; C8-C10-N11-C12 -65° | 4.9 |
| 3 | C1-C2-C4-C5 75°; C6-C7-C8-O9 -32°; C7-C8-C10-N11 53°; C8-C10-N11-C12 -148° | 7.3 |
| 4 | C1-C2-C4-C5 66°; C6-C7-C8-O9 -68°; C7-C8-C10-N11 -56°; C8-C10-N11-C12 75° | 7.6 |
| 5 | C1-C2-C4-C5 63°; C6-C7-C8-O9 -79°; C7-C8-C10-N11 -101°; C8-C10-N11-C12 -64° | 10.4 |

### OC[C@H](C[C@H]1CO1)Oc1ccccc1

| conformer | shape | relative energy (kJ/mol) |
| --- | --- | --- |
| 1 | H15-O1-C2-C3 -54°; O1-C2-C3-C4 180°; C2-C3-C4-C5 178°; C3-C4-C5-C6 -142°; C2-C3-O8-C9 -132° | 0.0 |
| 2 | H15-O1-C2-C3 57°; O1-C2-C3-C4 58°; C2-C3-C4-C5 175°; C3-C4-C5-C6 -141°; C2-C3-O8-C9 -80° | 1.7 |
| 3 | H15-O1-C2-C3 -80°; O1-C2-C3-C4 45°; C2-C3-C4-C5 59°; C3-C4-C5-C6 -146°; C2-C3-O8-C9 -161°; hydrogen bond O1-H···O7 2.07 Å | 2.2 |
| 4 | H15-O1-C2-C3 57°; O1-C2-C3-C4 62°; C2-C3-C4-C5 84°; C3-C4-C5-C6 -142°; C2-C3-O8-C9 -163° | 3.7 |
| 5 | H15-O1-C2-C3 -56°; O1-C2-C3-C4 -179°; C2-C3-C4-C5 178°; C3-C4-C5-C6 96°; C2-C3-O8-C9 -150° | 4.3 |